## Enthalpies of homolysis, calculated (gas phase, 298.15 K, from a machine-learned potential, ±2 kJ/mol)

### N#Cc1ccc(CC(=O)N=[N+]=[N-])cc1

bond: radicals formed; enthalpy of homolysis (kJ/mol)
C-C: [CH2]c1ccc(C#N)cc1 + [N-]=[N+]=N[C]=O; 317
C-N: N#Cc1ccc(C[C]=O)cc1 + [N]=[N+]=[N-]; 328
C-H: N#Cc1ccc([CH]C(=O)N=[N+]=[N-])cc1 + hydrogen atom ([H]); 349
C-C: N#Cc1cc[c]cc1 + [CH2]C(=O)N=[N+]=[N-]; 408
C-H: N#Cc1c[c]c(CC(=O)N=[N+]=[N-])cc1 + hydrogen atom ([H]); 476
C-H: N#Cc1[c]cc(CC(=O)N=[N+]=[N-])cc1 + hydrogen atom ([H]); 480
C-C: [C]#N + [N-]=[N+]=NC(=O)Cc1cc[c]cc1; 559

### [N-]=[N+]=NC(=O)CC(=O)O

C-N: [N]=[N+]=[N-] + O=[C]CC(=O)O; 327
C-C: [N-]=[N+]=N[C]=O + [CH2]C(=O)O; 347
C-C: [CH2]C(=O)N=[N+]=[N-] + O=[C]O; 355
C-H: [N-]=[N+]=NC(=O)[CH]C(=O)O + hydrogen atom ([H]); 387
C-O: [N-]=[N+]=NC(=O)C[C]=O + hydroxyl radical ([OH]); 457
O-H: [N-]=[N+]=NC(=O)CC([O])=O + hydrogen atom ([H]); 464

### [N-]=[N+]=NC(=O)CC(F)(F)F

C-N: [N]=[N+]=[N-] + O=[C]CC(F)(F)F; 325
C-C: [N-]=[N+]=N[C]=O + [CH2]C(F)(F)F; 369
C-C: [CH2]C(=O)N=[N+]=[N-] + F[C](F)F; 384
C-H: [N-]=[N+]=NC(=O)[CH]C(F)(F)F + hydrogen atom ([H]); 415
C-F: [N-]=[N+]=NC(=O)C[C](F)F + fluorine atom ([F]); 530

### [N-]=[N+]=NC(=O)CC1CC1

C-N: [N]=[N+]=[N-] + O=[C]CC1CC1; 328
C-C: [N-]=[N+]=N[C]=O + [CH2]C1CC1; 365
C-H: [N-]=[N+]=NC(=O)[CH]C1CC1 + hydrogen atom ([H]); 370
C-C: [CH2]C(=O)N=[N+]=[N-] + [CH]1CC1; 393
C-H: [N-]=[N+]=NC(=O)C[C]1CC1 + hydrogen atom ([H]); 449
C-H: [N-]=[N+]=NC(=O)CC1[CH]C1 + hydrogen atom ([H]); 456

### [N-]=[N+]=NC(=O)CC1CCC1

C-N: [N]=[N+]=[N-] + O=[C]CC1CCC1; 328
C-C: [CH2]C(=O)N=[N+]=[N-] + [CH]1CCC1; 361
C-C: [N-]=[N+]=N[C]=O + [CH2]C1CCC1; 375
C-H: [N-]=[N+]=NC(=O)[CH]C1CCC1 + hydrogen atom ([H]); 384
C-H: [N-]=[N+]=NC(=O)C[C]1CCC1 + hydrogen atom ([H]); 413
C-H: [N-]=[N+]=NC(=O)CC1C[CH]C1 + hydrogen atom ([H]); 419
C-H: [N-]=[N+]=NC(=O)CC1[CH]CC1 + hydrogen atom ([H]); 421

### [N-]=[N+]=NC(=O)CC1CO1

C-N: [N]=[N+]=[N-] + O=[C]CC1CO1; 328
C-C: [N-]=[N+]=N[C]=O + [CH2]C1CO1; 363
C-C: [CH2]C(=O)N=[N+]=[N-] + [CH]1CO1; 379
C-H: [N-]=[N+]=NC(=O)[CH]C1CO1 + hydrogen atom ([H]); 383
C-H: [N-]=[N+]=NC(=O)C[C]1CO1 + hydrogen atom ([H]); 431
C-H: [N-]=[N+]=NC(=O)CC1[CH]O1 + hydrogen atom ([H]); 435